Calculated positions (Å) and forces (eV/Å, ±0.009), distorted molecules. Atoms in the order of the SMILES, hydrogens last

**C=C[C@@H](OC/C=C/C1CC1)OC(F)(F)F**

Energy above the relaxed shape: 0.27 eV

28
positions, forces
C 0.24 -3.71 0.76 -0.01 0.01 0.01
C 0.21 -2.80 1.72 0.00 0.02 -0.01
C 0.48 -1.36 1.46 -0.04 0.01 -0.01
O -0.53 -0.61 2.02 0.08 -0.05 0.12
C -0.55 0.76 1.60 -0.91 -0.29 -0.69
C -1.06 0.86 0.15 6.05 2.74 0.74
C -0.23 1.47 -0.77 -1.84 -1.05 0.75
C -0.61 1.68 -2.18 0.09 0.08 -0.04
C -2.03 1.55 -2.64 0.02 -0.01 0.03
C -1.41 2.91 -2.55 0.01 0.04 -0.01
O 1.72 -0.97 2.14 0.03 0.00 0.00
C 2.78 -0.80 1.36 0.00 0.00 0.01
F 2.64 0.24 0.51 0.00 -0.01 0.01
F 3.05 -1.87 0.59 0.00 0.01 0.01
F 3.84 -0.56 2.12 -0.01 0.00 -0.01
H 0.47 -3.45 -0.26 0.00 0.01 -0.01
H 0.04 -4.75 0.97 0.00 -0.01 0.01
H -0.02 -3.05 2.75 0.00 0.00 0.01
H 0.60 -1.15 0.39 0.00 0.00 0.01
H -1.26 1.24 2.27 0.03 0.01 0.10
H 0.43 1.21 1.75 -0.07 0.02 -0.26
H -1.95 0.49 -0.07 -3.30 -1.38 -0.85
H 0.76 1.84 -0.48 -0.15 -0.12 0.19
H 0.15 1.41 -2.89 0.01 0.01 -0.05
H -2.78 1.29 -1.91 0.00 0.00 -0.01
H -2.19 1.14 -3.63 0.00 0.00 -0.01
H -1.73 3.54 -1.73 0.00 -0.01 -0.01
H -1.15 3.43 -3.46 -0.01 -0.01 0.00

**CC#CC/C(=N/C)c1ccc(C)cc1**

Energy above the relaxed shape: 9.54 eV

29
positions, forces
C -0.86 2.34 -3.50 -6.83 3.99 -2.23
C -1.54 1.57 -2.62 -5.72 -11.65 10.53
C -1.99 0.54 -1.76 5.11 11.37 -9.96
C -2.55 -0.30 -0.89 -1.47 -5.16 5.62
C -1.74 -0.31 0.57 -3.83 3.61 -1.27
N -2.56 0.01 1.53 2.92 -1.68 0.12
C -1.88 0.04 2.89 -6.22 0.89 -0.86
C -0.28 -0.31 0.44 -3.56 -5.09 0.43
C 0.59 0.61 0.93 -6.86 -4.72 -3.15
C 1.80 0.39 0.84 11.50 2.63 1.86
C 2.42 -0.71 0.45 -1.21 -6.21 -2.64
C 3.90 -0.94 0.44 -1.09 -5.02 4.67
C 1.47 -1.80 0.05 2.24 -1.84 -0.26
C 0.03 -1.68 0.10 14.61 17.37 4.68
H -1.31 2.10 -4.47 0.28 0.81 -0.26
H -1.13 3.35 -3.13 0.57 0.07 -1.10
H 0.06 2.19 -3.53 8.19 -1.13 -0.20
H -3.66 -0.21 -0.51 2.00 -0.07 -1.25
H -2.29 -1.37 -1.23 -1.04 1.12 0.17
H -2.00 1.06 3.15 0.73 0.95 0.67
H -2.60 -0.48 3.56 0.61 0.18 -0.31
H -0.99 -0.39 2.98 3.82 -1.34 0.07
H 0.22 1.37 1.31 -3.28 7.24 3.39
H 2.51 1.16 1.26 -0.62 -0.37 -0.46
H 4.45 -0.26 0.02 2.79 4.83 -1.86
H 4.36 -1.19 1.57 -1.29 0.95 -2.72
H 4.29 -1.80 -0.12 -1.02 -0.40 0.08
H 1.96 -2.91 -0.32 -1.36 3.27 1.14
H -0.36 -2.38 -0.13 -9.98 -14.58 -4.90

**Cc1ccc(/C=C/C2CC2)cc1**

Energy above the relaxed shape: 0.51 eV

26
positions, forces
C 2.42 4.07 0.49 -1.68 -0.56 -2.02
C 1.57 2.82 0.19 3.47 0.23 2.00
C 0.32 2.89 -0.28 -1.42 -0.33 -0.76
C -0.39 1.71 -0.49 -2.63 0.94 -0.77
C 0.10 0.47 -0.22 0.56 -0.81 0.07
C -0.71 -0.73 -0.43 -1.04 -1.33 -0.33
C -0.33 -2.04 -0.38 1.57 3.05 0.44
C -1.16 -3.17 -0.56 -2.05 -2.49 -0.91
C -1.87 -3.84 0.63 0.67 -0.54 -0.32
C -2.68 -3.12 -0.38 -0.85 1.15 -0.62
C 1.40 0.39 0.28 0.71 2.12 0.78
C 2.13 1.57 0.57 -1.40 -1.04 -1.39
H 1.90 4.93 0.05 0.32 0.01 0.30
H 2.55 4.20 1.52 0.08 0.32 1.73
H 3.39 3.99 0.05 0.59 -0.08 -0.37
H -0.12 3.86 -0.49 -0.13 0.03 -0.11
H -1.45 1.79 -0.86 1.25 -0.09 0.39
H -1.79 -0.55 -0.68 0.89 0.01 0.19
H 0.73 -2.25 -0.18 -0.33 0.02 -0.09
H -0.85 -3.89 -1.35 -0.12 0.54 0.69
H -1.91 -4.93 0.62 0.07 0.47 0.21
H -1.68 -3.33 1.55 -0.09 -0.10 0.39
H -3.34 -3.67 -1.05 0.65 0.22 0.38
H -3.12 -2.14 -0.09 0.43 -0.82 -0.15
H 1.81 -0.54 0.56 0.51 -1.06 0.23
H 3.13 1.49 0.97 -0.03 0.15 0.05

**NC/C=C\C(=O)Cc1ccc(F)cc1**

Energy above the relaxed shape: 2.25 eV

26
positions, forces
N -3.48 -1.09 -1.69 -1.18 -0.44 -0.34
C -3.73 -0.16 -0.66 1.52 4.79 -0.15
C -2.81 -0.18 0.53 5.46 1.54 -2.01
C -1.40 0.27 0.52 -6.22 -2.84 2.67
C -0.85 0.98 -0.55 4.43 1.49 1.95
O -1.18 0.91 -1.68 -1.50 -0.07 -3.51
C 0.50 1.76 -0.17 -0.70 -2.90 0.25
C 1.58 0.65 0.18 -2.90 3.65 -1.63
C 2.08 -0.09 -0.78 -0.05 -2.55 -3.39
C 3.07 -1.08 -0.54 -0.56 -0.13 -3.61
C 3.54 -1.14 0.68 1.98 -0.19 4.80
F 4.51 -2.05 1.04 -0.86 0.75 -0.54
C 3.10 -0.26 1.74 2.57 -3.52 -0.19
C 2.13 0.57 1.39 -1.44 3.89 6.55
H -3.47 -1.99 -1.28 -0.15 -1.31 0.26
H -2.57 -0.95 -2.03 1.42 0.44 -0.69
H -3.59 0.94 -1.11 -0.35 -2.36 0.72
H -4.71 -0.14 -0.30 -1.61 -0.55 0.23
H -3.07 -0.68 1.40 -0.78 -0.88 1.76
H -0.91 0.06 1.47 0.18 0.52 -0.74
H 0.29 2.33 0.70 0.20 0.67 0.38
H 0.81 2.30 -1.03 0.17 0.58 -0.33
H 1.60 -0.10 -1.78 0.53 0.24 0.50
H 3.45 -1.72 -1.36 -0.39 0.52 0.86
H 3.51 -0.42 2.76 -0.45 0.48 -1.15
H 1.76 1.31 2.32 0.67 -1.81 -2.66